Computed conformers (isolated molecules, atoms numbered as in the SMILES, hydrogens last, ±0.4 kJ/mol):

CNc1c[nH]cc1S(=O)(=O)c1ccc(Cl)nn1

conformer: shape | relative energy (kJ/mol)
- 1: C1-N2-C3-C4 -15°; C6-C7-S8-O9 18°; C7-S8-C11-C12 -126°; hydrogen bond N2-H···O10 2.25 Å | 0.0
- 2: C1-N2-C3-C4 -14°; C6-C7-S8-O9 -137°; C7-S8-C11-C12 -117°; hydrogen bond N2-H···N17 2.25 Å | 1.1
- 3: C1-N2-C3-C4 16°; C6-C7-S8-O9 -154°; C7-S8-C11-C12 -148°; hydrogen bond N2-H···O9 2.22 Å | 5.6

CC(C)[C@H]1C[C@]2(S)C[C@H](/N=C\c3ccns3)C[C@@H]12

- 1: C1-C2-C4-C5 71°; C5-C6-S7-H29 -95°; C8-C9-N10-C11 154°; N10-C11-C12-C13 -175° | 0.0
- 2: C1-C2-C4-C5 70°; C5-C6-S7-H29 174°; C8-C9-N10-C11 99°; N10-C11-C12-C13 -30° | 3.1
- 3: C1-C2-C4-C5 69°; C5-C6-S7-H29 -102°; C8-C9-N10-C11 147°; N10-C11-C12-C13 28° | 4.1

CC(C)[C@H]1C[C@]2(S)C[C@@H](/N=C\c3ccns3)C[C@@H]12

- 1: C1-C2-C4-C5 -167°; C5-C6-S7-H29 172°; C8-C9-N10-C11 -88°; N10-C11-C12-C13 -175° | 0.0
- 2: C1-C2-C4-C5 71°; C5-C6-S7-H29 173°; C8-C9-N10-C11 -96°; N10-C11-C12-C13 33° | 5.1
- 3: C1-C2-C4-C5 70°; C5-C6-S7-H29 178°; C8-C9-N10-C11 -138°; N10-C11-C12-C13 -38° | 5.1

CC(C)[C@H]1C[C@@]2(S)C[C@H](/N=C/c3ccns3)C[C@@H]12

- 1: C1-C2-C4-C5 60°; C5-C6-S7-H29 -170°; C8-C9-N10-C11 123°; N10-C11-C12-C13 180° | 0.0
- 2: C1-C2-C4-C5 -176°; C5-C6-S7-H29 -44°; C8-C9-N10-C11 122°; N10-C11-C12-C13 179° | 1.7
- 3: C1-C2-C4-C5 66°; C5-C6-S7-H29 -164°; C8-C9-N10-C11 125°; N10-C11-C12-C13 179° | 5.2
- 4: C1-C2-C4-C5 -176°; C5-C6-S7-H29 70°; C8-C9-N10-C11 122°; N10-C11-C12-C13 0° | 6.0
- 5: C1-C2-C4-C5 -177°; C5-C6-S7-H29 -46°; C8-C9-N10-C11 124°; N10-C11-C12-C13 0° | 6.5

CC(C)[C@H]1C[C@@]2(S)C[C@H](/N=C\c3ccns3)C[C@H]12

- 1: C1-C2-C4-C5 -169°; C5-C6-S7-H29 -176°; C8-C9-N10-C11 148°; N10-C11-C12-C13 -173° | 0.0
- 2: C1-C2-C4-C5 -169°; C5-C6-S7-H29 -176°; C8-C9-N10-C11 140°; N10-C11-C12-C13 35° | 5.6
- 3: C1-C2-C4-C5 63°; C5-C6-S7-H29 -170°; C8-C9-N10-C11 93°; N10-C11-C12-C13 -29° | 12.7
- 4: C1-C2-C4-C5 68°; C5-C6-S7-H29 -178°; C8-C9-N10-C11 166°; N10-C11-C12-C13 -38° | 13.9

CC(=O)[C@H]1CC[C@H](C(F)(F)F)C1=O

- 1: C1-C2-C4-C5 167°; C6-C7-C8-F9 61° | 0.0
- 2: C1-C2-C4-C5 165°; C6-C7-C8-F9 174° | 0.7
- 3: C1-C2-C4-C5 167°; C6-C7-C8-F9 53° | 1.1